Calculated conformers (isolated molecules, atoms numbered as in the SMILES, hydrogens last, ±0.004 eV)

C=CC[C@H](O)/C=C/CN

| conformer | shape | ΔE (eV) |
| --- | --- | --- |
| 1 | C1-C2-C3-C4 106°; C2-C3-C4-O5 -61°; C3-C4-O5-H16 43°; C3-C4-C6-C7 -112°; C6-C7-C8-N9 125° | 0.000 |
| 2 | C1-C2-C3-C4 -123°; C2-C3-C4-O5 -173°; C3-C4-O5-H16 -173°; C3-C4-C6-C7 -124°; C6-C7-C8-N9 -122° | 0.021 |
| 3 | C1-C2-C3-C4 -120°; C2-C3-C4-O5 -61°; C3-C4-O5-H16 -176°; C3-C4-C6-C7 -121°; C6-C7-C8-N9 -116° | 0.024 |
| 4 | C1-C2-C3-C4 -120°; C2-C3-C4-O5 -171°; C3-C4-O5-H16 -171°; C3-C4-C6-C7 -121°; C6-C7-C8-N9 -113° | 0.026 |
| 5 | C1-C2-C3-C4 -120°; C2-C3-C4-O5 -61°; C3-C4-O5-H16 -173°; C3-C4-C6-C7 -122°; C6-C7-C8-N9 -4° | 0.028 |

C=C[C@H](OC/C=C/OC(C)=O)SC

| conformer | shape | ΔE (eV) |
| --- | --- | --- |
| 1 | C1-C2-C3-O4 13°; C2-C3-O4-C5 81°; C3-O4-C5-C6 73°; O4-C5-C6-C7 -119°; C6-C7-O8-C9 -175° | 0.000 |
| 2 | C1-C2-C3-O4 12°; C2-C3-O4-C5 85°; C3-O4-C5-C6 77°; O4-C5-C6-C7 -118°; C6-C7-O8-C9 -178° | 0.009 |
| 3 | C1-C2-C3-O4 -126°; C2-C3-O4-C5 158°; C3-O4-C5-C6 -79°; O4-C5-C6-C7 -4°; C6-C7-O8-C9 -152° | 0.026 |
| 4 | C1-C2-C3-O4 139°; C2-C3-O4-C5 -60°; C3-O4-C5-C6 -172°; O4-C5-C6-C7 -119°; C6-C7-O8-C9 179° | 0.026 |
| 5 | C1-C2-C3-O4 -111°; C2-C3-O4-C5 -53°; C3-O4-C5-C6 -160°; O4-C5-C6-C7 4°; C6-C7-O8-C9 -170° | 0.048 |